Distorted molecules, computed positions (Å), displacements from the relaxed shape (Å), forces (eV/Å, ±0.009) and work on the way back, half of force times distance (eV). Atoms in the order of the SMILES, hydrogens last

# C#CCC(=O)C[C@H](O)P(C)C

| atom | x (Å) | y (Å) | z (Å) | dx (Å) | dy (Å) | dz (Å) | Fx (eV/Å) | Fy (eV/Å) | Fz (eV/Å) | work (eV) |
| --- | --- | --- | --- | --- | --- | --- | --- | --- | --- | --- |
| C1 | 0.89 | -2.12 | -3.41 | -0.05 | -0.06 | 0.09 | 5.94 | 0.24 | -3.93 | 0.33 |
| C2 | -0.10 | -2.16 | -2.86 | -0.02 | -0.02 | 0.01 | -6.62 | 0.28 | 4.09 | -0.08 |
| C3 | -1.35 | -2.10 | -2.08 | -0.04 | 0.12 | 0.01 | 4.23 | -6.02 | -1.19 | 0.45 |
| C4 | -1.47 | -1.20 | -1.08 | -0.02 | -0.03 | -0.08 | -5.02 | 5.56 | 6.63 | 0.30 |
| O5 | -2.68 | -0.75 | -0.75 | -0.13 | 0.00 | -0.05 | 4.96 | -1.66 | -1.34 | 0.29 |
| C6 | -0.26 | -0.81 | -0.32 | -0.07 | -0.10 | -0.01 | 0.10 | 3.83 | 1.28 | 0.20 |
| C7 | -0.46 | 0.23 | 1.03 | 0.01 | 0.06 | 0.13 | -2.47 | -3.68 | -2.51 | 0.29 |
| O8 | -1.14 | 1.34 | 0.46 | 0.01 | -0.02 | -0.07 | -1.45 | -0.44 | 0.58 | 0.02 |
| P9 | 1.18 | 0.61 | 1.80 | 0.08 | 0.05 | 0.00 | -2.50 | -2.36 | 2.14 | 0.16 |
| C10 | 0.42 | 1.72 | 3.06 | -0.01 | 0.01 | 0.00 | -0.25 | 0.70 | 1.27 | 0.00 |
| C11 | 1.74 | 1.78 | 0.72 | -0.09 | 0.00 | 0.08 | 1.38 | 2.63 | -4.73 | 0.25 |
| H12 | 1.69 | -2.05 | -4.09 | -0.15 | -0.06 | -0.03 | 0.56 | -0.08 | -0.06 | 0.04 |
| H13 | -2.14 | -2.09 | -2.65 | 0.05 | 0.06 | 0.08 | -4.22 | 0.20 | -3.37 | 0.23 |
| H14 | -1.44 | -3.12 | -1.57 | -0.07 | 0.07 | 0.02 | 0.12 | 1.08 | -0.37 | -0.03 |
| H15 | 0.39 | -1.57 | 0.00 | -0.01 | 0.02 | 0.03 | 0.73 | -1.49 | -0.05 | 0.02 |
| H16 | 0.28 | -0.17 | -1.06 | -0.13 | 0.00 | -0.02 | 0.01 | -0.52 | 0.56 | 0.01 |
| H17 | -1.20 | -0.47 | 1.68 | -0.12 | -0.07 | 0.07 | 1.78 | 1.94 | -0.83 | 0.20 |
| H18 | -2.06 | 1.00 | 0.21 | -0.06 | -0.07 | 0.04 | 1.80 | 0.48 | 0.37 | 0.06 |
| H19 | -0.17 | 2.51 | 2.52 | 0.01 | 0.02 | -0.08 | 0.37 | -0.84 | 0.76 | 0.04 |
| H20 | 1.19 | 2.23 | 3.70 | -0.06 | 0.07 | 0.09 | -0.39 | -0.32 | -0.72 | 0.03 |
| H21 | -0.20 | 1.15 | 3.82 | -0.02 | 0.00 | 0.05 | 0.51 | 0.61 | -1.23 | 0.04 |
| H22 | 2.63 | 2.14 | 1.17 | -0.02 | -0.15 | 0.03 | 0.99 | 0.99 | 0.74 | 0.07 |
| H23 | 2.22 | 1.38 | -0.23 | -0.02 | 0.10 | 0.00 | -0.79 | -0.21 | 0.97 | 0.00 |
| H24 | 1.14 | 2.64 | 0.33 | 0.05 | 0.12 | 0.01 | 0.23 | -0.92 | 0.94 | 0.04 |

Sum of the work: 2.96 eV. Energy above the relaxed shape: 2.92 eV

# CO/C(CCN)=N/C[S@](C)=O

| atom | x (Å) | y (Å) | z (Å) | dx (Å) | dy (Å) | dz (Å) | Fx (eV/Å) | Fy (eV/Å) | Fz (eV/Å) | work (eV) |
| --- | --- | --- | --- | --- | --- | --- | --- | --- | --- | --- |
| C1 | -0.38 | -1.99 | 2.04 | -0.02 | 0.10 | 0.01 | 8.47 | -5.84 | 0.56 | 0.37 |
| O2 | 0.02 | -2.01 | 0.74 | -0.02 | -0.05 | 0.08 | -0.25 | 3.35 | -3.55 | 0.22 |
| C3 | 0.00 | -0.46 | 0.08 | -0.10 | 0.24 | -0.11 | 4.22 | -23.25 | -14.32 | 2.21 |
| C4 | 0.60 | -0.52 | -1.20 | 0.01 | 0.18 | 0.03 | -3.64 | -3.55 | -5.11 | 0.41 |
| C5 | 2.05 | -0.51 | -1.37 | -0.07 | 0.08 | -0.09 | 1.45 | -0.49 | 6.87 | 0.38 |
| N6 | 2.53 | -0.73 | -2.63 | -0.03 | -0.07 | 0.04 | 0.20 | 1.66 | -3.50 | 0.13 |
| N7 | -0.05 | 0.25 | 0.85 | 0.12 | -0.02 | -0.11 | -4.00 | 14.73 | 19.76 | 1.47 |
| C8 | -0.19 | 1.45 | 0.39 | -0.08 | -0.15 | -0.04 | 3.30 | 12.63 | 0.43 | 1.09 |
| S9 | -1.64 | 2.22 | -0.38 | 0.07 | 0.09 | -0.10 | -1.73 | -3.30 | 2.16 | 0.32 |
| C10 | -2.65 | 1.73 | 1.34 | 0.07 | -0.08 | 0.17 | -3.08 | 13.18 | -6.49 | 1.19 |
| O11 | -2.13 | 1.22 | -1.37 | -0.04 | 0.10 | -0.08 | 0.07 | 0.80 | -0.21 | -0.05 |
| H12 | -0.22 | -3.14 | 2.21 | 0.12 | 0.02 | -0.02 | -0.96 | 1.72 | 0.42 | 0.04 |
| H13 | -1.21 | -1.70 | 2.35 | 0.16 | 0.00 | 0.19 | -7.42 | 2.48 | 1.46 | 0.45 |
| H14 | 0.35 | -1.61 | 2.80 | 0.04 | -0.05 | 0.12 | 0.02 | 0.41 | -0.88 | 0.06 |
| H15 | 0.22 | 0.28 | -1.86 | 0.09 | 0.16 | -0.08 | -0.54 | -0.91 | 0.15 | 0.10 |
| H16 | 0.22 | -1.64 | -1.49 | -0.07 | -0.01 | 0.21 | 0.64 | 2.75 | -0.47 | 0.09 |
| H17 | 2.30 | 0.37 | -0.74 | -0.13 | 0.05 | 0.02 | 0.88 | 0.54 | -1.00 | 0.05 |
| H18 | 2.36 | -1.27 | -0.63 | -0.19 | 0.16 | 0.11 | 0.45 | -0.22 | -0.71 | 0.10 |
| H19 | 2.16 | 0.09 | -3.15 | -0.05 | -0.05 | 0.04 | 0.34 | -0.99 | -0.32 | -0.01 |
| H20 | 3.54 | -0.62 | -2.77 | -0.03 | 0.01 | -0.05 | -0.50 | -0.27 | 0.71 | 0.01 |
| H21 | -0.01 | 2.36 | 1.28 | -0.12 | 0.04 | 0.06 | -0.45 | -2.29 | -2.08 | 0.08 |
| H22 | 0.64 | 1.84 | -0.35 | 0.04 | 0.09 | 0.04 | -1.06 | -1.16 | 1.11 | 0.05 |
| H23 | -2.61 | 0.88 | 1.45 | 0.00 | 0.12 | 0.02 | 1.85 | -14.62 | 1.83 | 0.86 |
| H24 | -3.73 | 1.87 | 1.00 | 0.01 | -0.17 | 0.11 | 1.28 | 0.92 | 0.95 | 0.02 |
| H25 | -2.15 | 2.33 | 1.99 | 0.24 | -0.12 | 0.00 | 0.45 | 1.74 | 2.21 | 0.05 |

Sum of the work: 9.72 eV. Energy above the relaxed shape: 9.49 eV

# CS(=O)(=O)CC(=O)[C@H]1CO1

| atom | x (Å) | y (Å) | z (Å) | dx (Å) | dy (Å) | dz (Å) | Fx (eV/Å) | Fy (eV/Å) | Fz (eV/Å) | work (eV) |
| --- | --- | --- | --- | --- | --- | --- | --- | --- | --- | --- |
| C1 | -1.63 | -1.29 | -1.58 | 0.00 | 0.00 | 0.00 | -3.18 | 2.53 | 4.83 | 0.00 |
| S2 | -0.67 | -1.49 | -0.11 | 0.00 | 0.00 | 0.00 | -0.09 | 0.07 | 0.10 | 0.00 |
| O3 | -1.37 | -0.86 | 0.98 | 0.00 | 0.00 | 0.00 | 0.03 | -0.02 | -0.01 | 0.00 |
| O4 | -0.26 | -2.85 | -0.01 | 0.00 | 0.00 | 0.00 | 0.00 | 0.00 | -0.03 | 0.00 |
| C5 | 0.80 | -0.52 | -0.41 | 0.00 | 0.00 | 0.00 | 0.02 | 0.01 | 0.02 | 0.00 |
| C6 | 0.51 | 0.96 | -0.49 | 0.00 | 0.00 | 0.00 | -0.04 | 0.01 | -0.05 | 0.00 |
| O7 | -0.06 | 1.44 | -1.45 | 0.00 | 0.00 | 0.00 | 0.02 | -0.02 | 0.03 | 0.00 |
| C8 | 0.95 | 1.83 | 0.64 | 0.00 | 0.00 | 0.00 | 0.02 | 0.00 | 0.03 | 0.00 |
| C9 | 0.70 | 1.40 | 2.03 | 0.00 | 0.00 | 0.00 | 0.02 | 0.02 | -0.02 | 0.00 |
| O10 | 2.01 | 1.33 | 1.46 | 0.00 | 0.00 | 0.00 | -0.03 | 0.00 | 0.01 | 0.00 |
| H11 | -1.15 | -1.68 | -2.31 | -0.07 | 0.05 | 0.10 | 3.30 | -2.65 | -5.03 | 0.43 |
| H12 | -2.55 | -1.85 | -1.39 | 0.00 | 0.00 | 0.00 | -0.02 | 0.06 | 0.07 | 0.00 |
| H13 | -1.83 | -0.24 | -1.74 | 0.00 | 0.00 | 0.00 | -0.04 | 0.01 | 0.08 | 0.00 |
| H14 | 1.24 | -0.87 | -1.34 | 0.00 | 0.00 | 0.00 | 0.01 | 0.00 | -0.01 | 0.00 |
| H15 | 1.46 | -0.77 | 0.42 | 0.00 | 0.00 | 0.00 | -0.01 | 0.00 | -0.02 | 0.00 |
| H16 | 0.99 | 2.88 | 0.40 | 0.00 | 0.00 | 0.00 | 0.00 | 0.00 | 0.00 | 0.00 |
| H17 | 0.21 | 0.46 | 2.21 | 0.00 | 0.00 | 0.00 | 0.00 | -0.01 | 0.00 | 0.00 |
| H18 | 0.58 | 2.18 | 2.77 | 0.00 | 0.00 | 0.00 | 0.00 | 0.00 | 0.00 | 0.00 |

Sum of the work: 0.43 eV. Energy above the relaxed shape: 0.38 eV

# O=C(NCCl)NOC(F)(F)F

| atom | x (Å) | y (Å) | z (Å) | dx (Å) | dy (Å) | dz (Å) | Fx (eV/Å) | Fy (eV/Å) | Fz (eV/Å) | work (eV) |
| --- | --- | --- | --- | --- | --- | --- | --- | --- | --- | --- |
| O1 | -2.19 | 0.67 | -0.44 | 0.00 | 0.00 | 0.00 | 0.12 | -0.24 | -0.13 | 0.00 |
| C2 | -1.06 | 0.29 | -0.25 | 0.00 | 0.00 | 0.00 | 0.59 | 0.24 | 0.19 | 0.00 |
| N3 | -0.13 | 0.94 | 0.50 | 0.00 | 0.00 | 0.00 | -0.02 | -0.08 | -0.07 | 0.00 |
| C4 | -0.40 | 2.26 | 0.95 | 0.00 | 0.00 | 0.00 | 0.02 | 0.04 | 0.01 | 0.00 |
| Cl5 | 0.11 | 3.51 | -0.24 | 0.00 | 0.00 | 0.00 | -0.01 | -0.02 | 0.01 | 0.00 |
| N6 | -0.66 | -0.97 | -0.75 | 0.00 | 0.00 | 0.00 | 0.69 | -0.79 | 0.34 | 0.00 |
| O7 | 0.79 | -1.22 | -0.86 | 0.05 | -0.13 | 0.07 | -4.47 | 9.37 | -5.07 | 0.90 |
| C8 | 1.18 | -2.21 | -0.30 | 0.00 | 0.00 | 0.00 | 1.83 | -6.09 | 3.49 | 0.00 |
| F9 | 2.48 | -2.27 | -0.51 | 0.00 | 0.00 | 0.00 | 0.90 | -0.52 | 0.16 | 0.00 |
| F10 | 0.61 | -3.31 | -0.77 | 0.00 | 0.00 | 0.00 | -0.11 | -1.20 | 0.07 | 0.00 |
| F11 | 0.95 | -2.17 | 1.01 | 0.00 | 0.00 | 0.00 | 0.08 | -0.55 | 1.11 | 0.00 |
| H12 | 0.82 | 0.64 | 0.43 | 0.00 | 0.00 | 0.00 | 0.01 | -0.01 | 0.03 | 0.00 |
| H13 | 0.15 | 2.47 | 1.86 | 0.00 | 0.00 | 0.00 | -0.01 | 0.00 | 0.00 | 0.00 |
| H14 | -1.47 | 2.38 | 1.09 | 0.00 | 0.00 | 0.00 | -0.01 | 0.00 | 0.01 | 0.00 |
| H15 | -1.11 | -1.14 | -1.64 | 0.00 | 0.00 | 0.00 | 0.39 | -0.15 | -0.15 | 0.00 |

Sum of the work: 0.90 eV. Energy above the relaxed shape: 0.82 eV

# C#CCCC(=O)C[C@H](O)C(=O)OC

| atom | x (Å) | y (Å) | z (Å) | dx (Å) | dy (Å) | dz (Å) | Fx (eV/Å) | Fy (eV/Å) | Fz (eV/Å) | work (eV) |
| --- | --- | --- | --- | --- | --- | --- | --- | --- | --- | --- |
| C1 | -0.03 | -0.47 | -3.99 | -0.02 | 0.04 | -0.05 | -1.50 | 1.12 | 1.46 | 0.00 |
| C2 | -0.81 | 0.15 | -3.28 | -0.04 | 0.00 | 0.00 | 1.91 | -0.86 | -2.35 | 0.04 |
| C3 | -1.74 | 0.95 | -2.53 | -0.02 | 0.05 | -0.08 | 0.67 | -0.07 | 2.61 | 0.11 |
| C4 | -2.05 | 0.16 | -1.19 | -0.02 | -0.01 | -0.04 | -0.01 | 1.69 | 0.31 | 0.01 |
| C5 | -0.95 | 0.23 | -0.15 | -0.07 | 0.03 | 0.02 | 3.80 | -0.06 | -1.59 | 0.15 |
| O6 | 0.09 | 0.89 | -0.29 | 0.06 | -0.10 | -0.02 | -2.13 | 0.07 | -0.05 | 0.07 |
| C7 | -0.87 | -0.81 | 0.91 | 0.04 | 0.02 | -0.03 | -3.33 | -1.40 | 0.65 | 0.09 |
| C8 | -0.13 | -0.34 | 2.16 | 0.09 | 0.00 | -0.04 | -1.87 | -3.48 | 2.26 | 0.13 |
| O9 | -0.86 | 0.62 | 2.77 | 0.11 | -0.08 | -0.01 | -1.19 | 3.54 | 1.33 | 0.21 |
| C10 | 1.23 | 0.12 | 1.97 | 0.03 | -0.01 | 0.00 | 2.06 | -1.63 | -1.88 | -0.04 |
| O11 | 1.63 | 1.18 | 2.37 | 0.01 | 0.01 | -0.05 | 0.53 | -0.46 | -0.08 | 0.00 |
| O12 | 2.07 | -0.84 | 1.20 | 0.14 | -0.08 | -0.10 | -9.27 | 0.00 | 4.23 | 0.86 |
| C13 | 3.24 | -0.40 | 1.08 | -0.02 | -0.07 | 0.08 | 4.52 | 8.42 | -1.95 | 0.42 |
| H14 | 0.67 | -1.00 | -4.59 | 0.00 | 0.07 | -0.06 | 0.04 | -0.10 | -0.02 | 0.00 |
| H15 | -2.65 | 1.17 | -3.04 | -0.01 | 0.11 | -0.03 | -0.56 | -0.14 | -0.47 | 0.00 |
| H16 | -1.30 | 1.95 | -2.22 | -0.01 | 0.07 | 0.00 | -0.21 | -1.13 | -0.40 | 0.04 |
| H17 | -2.90 | 0.65 | -0.73 | -0.03 | 0.00 | -0.10 | -0.43 | -0.08 | 0.16 | 0.00 |
| H18 | -2.30 | -0.89 | -1.29 | 0.03 | -0.03 | 0.04 | -0.09 | -0.17 | -0.47 | 0.01 |
| H19 | -0.39 | -1.75 | 0.57 | 0.03 | -0.02 | 0.01 | -0.14 | 0.55 | -0.38 | 0.01 |
| H20 | -2.03 | -1.11 | 1.10 | -0.09 | -0.02 | -0.08 | 2.77 | 0.48 | 0.40 | 0.15 |
| H21 | -0.25 | -1.28 | 2.99 | -0.10 | -0.09 | 0.09 | 1.24 | 1.79 | -2.42 | 0.25 |
| H22 | -0.37 | 1.46 | 3.03 | -0.03 | 0.06 | 0.06 | -0.38 | -1.95 | -0.82 | 0.08 |
| H23 | 3.17 | 0.66 | 0.28 | -0.06 | 0.09 | -0.11 | 0.64 | -2.48 | 2.15 | 0.25 |
| H24 | 3.66 | -1.07 | 0.51 | -0.06 | 0.08 | 0.05 | 3.37 | -3.02 | -2.36 | 0.28 |
| H25 | 3.81 | -0.02 | 1.96 | 0.01 | 0.10 | 0.04 | -0.45 | -0.63 | -0.33 | 0.04 |

Sum of the work: 3.15 eV. Energy above the relaxed shape: 3.34 eV